Computed molecules in contact (gas phase, best geometry found, against the relaxed molecules far apart, ±0.1 kcal/mol)

pair                                              interaction energy (kcal/mol)  closest contact
C=C=CCBr with N-methylacetamide (CNC(C)=O)        -6.2                           H···O 2.21 Å
NC/C=C/Cl with acetonitrile (CC#N)                -6.0                           H···N 2.32 Å
hydrogen bromide (Br) with acetic acid (CC(=O)O)  -5.6                           H···O 1.89 Å
CCCC=C=O with dimethylamine (CNC)                 -3.6                           H···N 2.36 Å
C/C=C/F with hydrogen cyanide (C#N)               -3.4                           F···H 2.12 Å
C#CC=C=CC with pyridine (c1ccncc1)                -4.5                           C···H 2.96 Å
N#C/C=C/Cl with tetrahydrofuran (C1CCOC1)         -7.1                           H···O 2.13 Å
C#CC[C@@H](C)O with c1cnc[nH]1                    -7.5                           H···N 1.91 Å

22
C=C=CCBr and CNC(C)=O, interaction energy -6.2 kcal/mol
C -0.733 -3.306 0.375
C -1.476 -2.289 0.719
C -2.213 -1.265 1.073
C -1.623 0.016 1.546
Br -2.080 1.471 0.303
H -0.411 -3.436 -0.650
H -0.420 -4.041 1.103
H -3.293 -1.343 1.030
H -0.539 -0.003 1.578
H -2.045 0.336 2.493
C 0.735 -0.447 -1.667
N 1.185 0.906 -1.417
C 1.443 1.330 -0.156
C 1.726 2.802 -0.001
O 1.447 0.565 0.798
H -0.315 -0.576 -1.397
H 0.869 -0.677 -2.720
H 1.328 -1.130 -1.066
H 1.050 1.600 -2.128
H 2.592 2.924 0.644
H 0.869 3.260 0.490
H 1.903 3.303 -0.950

17
NC/C=C/Cl and CC#N, interaction energy -6.0 kcal/mol
N 0.696 1.661 -1.444
C -0.526 1.749 -0.657
C -1.259 0.442 -0.598
C -0.888 -0.630 -1.286
Cl -1.747 -2.135 -1.181
H 1.423 1.234 -0.881
H 1.019 2.588 -1.680
H -1.185 2.489 -1.117
H -0.356 2.085 0.374
H -2.129 0.390 0.046
H -0.042 -0.648 -1.953
C 0.570 -1.931 1.878
C 1.345 -0.775 1.442
N 1.955 0.141 1.093
H 1.238 -2.757 2.107
H 0.001 -1.675 2.768
H -0.115 -2.227 1.088

10
Br and CC(=O)O, interaction energy -5.6 kcal/mol
Br 2.322 -2.274 1.080
H 1.315 -1.277 1.298
C -0.076 0.065 -1.099
C -0.490 0.472 0.278
O -0.034 0.048 1.314
O -1.454 1.405 0.262
H 0.603 -0.779 -1.048
H -0.954 -0.182 -1.689
H 0.419 0.907 -1.578
H -1.651 1.616 1.183